Bond strengths of NCC1COC(C(=O)OO)C1, calculated (isolated molecules, 298.15 K, some bonds left out, ±0.5 kcal/mol)

bond	radicals formed	bond dissociation enthalpy (kcal/mol)
O-O	NCC1COC(C([O])=O)C1 + [OH] (hydroxyl radical)	46.1
C-O	NCC1COC([C]=O)C1 + [O]O	81.4
C-C	[CH2]N + O=C(OO)C1C[CH]CO1	81.4
C-H	NCC1CO[C](C(=O)OO)C1 + [H] (hydrogen atom)	83.7
C-N	[NH2] (amino radical) + [CH2]C1COC(C(=O)OO)C1	86.2
C-H	N[CH]C1COC(C(=O)OO)C1 + [H] (hydrogen atom)	91.4
C-H	NCC1[CH]OC(C(=O)OO)C1 + [H] (hydrogen atom)	94.4
O-H	NCC1COC(C(=O)O[O])C1 + [H] (hydrogen atom)	97.3
C-H	NC[C]1COC(C(=O)OO)C1 + [H] (hydrogen atom)	97.3
C-H	NCC1[CH]C(C(=O)OO)OC1 + [H] (hydrogen atom)	99.5
N-H	[NH]CC1COC(C(=O)OO)C1 + [H] (hydrogen atom)	100.7